## Heats of reaction (calculated, isolated molecules, 298.15 K, ±0.7 kcal/mol)

reaction                                                         type                                              heat of reaction (kcal/mol)  Gibbs energy of reaction (kcal/mol)
CSCCc1cccc(C(C)(C)C)c1 + ClCl = CSCCc1cc(C(C)(C)C)ccc1Cl + Cl    chlorination of the aromatic ring                 -30.5                        -29.8
CSCCc1cccc(C(C)(C)C)c1 + ClCl = CSC(Cl)Cc1cccc(C(C)(C)C)c1 + Cl  chlorination of a saturated carbon                -29.5                        -29.1
CSCCc1cccc(C(C)(C)C)c1 + C = CC(C)C + CSCCc1cccc(C)c1            exchange of groups with methane                   3.6                          0.4
CSCCc1cccc(C(C)(C)C)c1 + ClCl = CSCCc1cc(Cl)cc(C(C)(C)C)c1 + Cl  chlorination of the aromatic ring                 -30.0                        -29.4
NC(=O)C1(N)CC1F + ClCl = NC(=O)C1(N)C(F)C1Cl + Cl                chlorination of a saturated carbon                -25.8                        -25.2
NC(=O)C1(N)CC1F + [H][H] = CC(F)C(N)C(N)=O                       opening of the three-membered ring with hydrogen  -38.3                        -30.4
NC(=O)C1(N)CC1F + ClCl = NC(=O)C1(N)CC1(F)Cl + Cl                chlorination of a saturated carbon                -25.1                        -24.4
NC(=O)C1(N)CC1F + O = N + NC1(C(=O)O)CC1F                        hydrolysis of the C(=O)-N bond                    3.4                          3.8